Electron affinities of radicals (computed, gas phase, 298.15 K, machine-learned potential, ±2 kJ/mol)

radical: anion; electron affinity (kJ/mol)
[CH2]C(=O)Nc1c[nH]c(O)n1: [CH2-]C(=O)Nc1c[nH]c(O)n1; 159
CC(=O)[N]c1c[nH]c(O)n1: CC(=O)[N-]c1c[nH]c(O)n1; 220
CC(=O)NC1=C[N]C(O)=N1: CC(=O)Nc1c[n-]c(O)n1; 224
CC(=O)Nc1c[nH]c([O])n1: CC(=O)Nc1c[nH]c([O-])n1; 205
[O]C(=O)CC(=O)c1cccc(O)c1: O=C([O-])CC(=O)c1cccc(O)c1; 386
O=C(O)[CH]C(=O)c1cccc(O)c1: O=C(O)[CH-]C(=O)c1cccc(O)c1; 333
[O]c1cccc(C(=O)CC(=O)O)c1: O=C(O)CC(=O)c1cccc([O-])c1; 300